Conformers (computed, isolated molecules, atoms numbered as in the SMILES, hydrogens last, machine-learned potential, ±0.4 kJ/mol):

**O=[N+]([O-])c1cccc2ccc(O)cc12**

| conformer | shape | relative energy (kJ/mol) |
| --- | --- | --- |
| 1 | O1-N2-C4-C5 -31°; C10-C11-O12-H20 -179° | 0.0 |
| 2 | O1-N2-C4-C5 145°; C10-C11-O12-H20 0° | 6.1 |

**OCc1ccc2cccc(C(F)(F)F)c2c1**

| conformer | shape | relative energy (kJ/mol) |
| --- | --- | --- |
| 1 | H17-O1-C2-C3 -59°; O1-C2-C3-C4 -55°; C9-C10-C11-F12 0° | 0.0 |
| 2 | H17-O1-C2-C3 174°; O1-C2-C3-C4 -42°; C9-C10-C11-F12 120° | 4.6 |
| 3 | H17-O1-C2-C3 179°; O1-C2-C3-C4 179°; C9-C10-C11-F12 1° | 4.7 |

**OCc1ccc2cccc(S)c2c1**

| conformer | shape | relative energy (kJ/mol) |
| --- | --- | --- |
| 1 | H14-O1-C2-C3 -56°; O1-C2-C3-C4 -55°; C9-C10-S11-H22 -128° | 0.0 |
| 2 | H14-O1-C2-C3 178°; O1-C2-C3-C4 176°; C9-C10-S11-H22 -135° | 3.9 |
| 3 | H14-O1-C2-C3 172°; O1-C2-C3-C4 -48°; C9-C10-S11-H22 129° | 5.0 |

**OCc1cccc2ccc(-c3ccccc3)cc12**

| conformer | shape | relative energy (kJ/mol) |
| --- | --- | --- |
| 1 | H19-O1-C2-C3 -51°; O1-C2-C3-C4 115°; C9-C10-C11-C12 38° | 0.0 |
| 2 | H19-O1-C2-C3 -37°; O1-C2-C3-C4 -105°; C9-C10-C11-C12 143° | 4.8 |
| 3 | H19-O1-C2-C3 180°; O1-C2-C3-C4 -114°; C9-C10-C11-C12 142° | 6.4 |
| 4 | H19-O1-C2-C3 -179°; O1-C2-C3-C4 -113°; C9-C10-C11-C12 38° | 7.6 |

**OCc1cccc2ccc(C(F)(F)F)cc12**

| conformer | shape | relative energy (kJ/mol) |
| --- | --- | --- |
| 1 | H17-O1-C2-C3 -53°; O1-C2-C3-C4 116°; C9-C10-C11-F12 58° | 0.0 |
| 2 | H17-O1-C2-C3 180°; O1-C2-C3-C4 -1°; C9-C10-C11-F12 180° | 3.6 |

**OCc1cccc2ccc(C3CC3)cc12**

| conformer | shape | relative energy (kJ/mol) |
| --- | --- | --- |
| 1 | H16-O1-C2-C3 -48°; O1-C2-C3-C4 116°; C9-C10-C11-C12 -35° | 0.0 |
| 2 | H16-O1-C2-C3 -49°; O1-C2-C3-C4 116°; C9-C10-C11-C12 143° | 0.4 |
| 3 | H16-O1-C2-C3 50°; O1-C2-C3-C4 -115°; C9-C10-C11-C12 -145° | 4.0 |
| 4 | H16-O1-C2-C3 -66°; O1-C2-C3-C4 -6°; C9-C10-C11-C12 -34° | 4.0 |
| 5 | H16-O1-C2-C3 180°; O1-C2-C3-C4 0°; C9-C10-C11-C12 81° | 8.8 |